**Calculated torsional energies (gas phase, the rest relaxed at each angle, atoms numbered as in the SMILES, hydrogens last, machine-learned potential, ±0.1 kcal/mol)**

CB(C)CF

C1-B2-C4-F5 angle (degrees)	relative energy (kcal/mol)
-150	1.6
-120	4.2
-90	5.6
-60	4.2
-30	1.2
0	0.0
30	1.2
60	4.2
90	5.6
120	4.2
150	1.6
180	0.8

CC#C/C=C/C=C/c1ccncc1

C4-C5-C6-C7 angle (degrees)	relative energy (kcal/mol)
-150	1.9
-120	6.3
-90	7.6
-60	4.9
-30	3.4
0	3.7
30	3.4
60	4.9
90	7.6
120	6.3
150	1.9
180	0.0